## Geometry and vibrations of COCCCO[N+](=O)[O-], C4H9NO4, calculated (gas phase, Å, at the energy minimum)

18
COCCCO[N+](=O)[O-] C4H9NO4
C 1.7953 2.0779 0.1630
O 1.3759 0.7406 0.3099
C 0.8484 0.2288 -0.8938
C 0.4065 -1.1975 -0.6466
C -0.6405 -1.3107 0.4378
O -1.7996 -0.6173 -0.0742
N -2.8656 -0.5850 0.8267
O -3.8113 0.0249 0.4121
O -2.7244 -1.1561 1.8797
H 0.9650 2.7178 -0.1495
H 2.1623 2.4123 1.1285
H 2.5981 2.1590 -0.5759
H 0.0035 0.8432 -1.2232
H 1.6102 0.2538 -1.6813
H 1.2674 -1.7891 -0.3333
H 0.0275 -1.6268 -1.5744
H -0.9059 -2.3457 0.6392
H -0.3128 -0.8301 1.3553

Vibrational wavenumbers, cm⁻¹: 36, 53, 91, 115, 172, 209, 234, 278, 321, 423, 529, 587, 721, 778, 797, 895, 920, 957, 996, 1074, 1120, 1136, 1176, 1190, 1225, 1263, 1268, 1314, 1324, 1393, 1420, 1434, 1473, 1484, 1501, 1514, 1519, 1533, 1697, 2992, 3000, 3031, 3056, 3061, 3087, 3110, 3144, 3153
Zero-point energy: 381.6 kJ/mol
Entropy at 298.15 K (vibrations below 60 cm^-1 counted as 60): 413.6 J/(mol K)
Rotational constants (GHz): 3.064, 0.766, 0.712